Conformers of C=C/C=C(/C=C)C(=O)c1ccco1, calculated (isolated molecules, atoms numbered as in the SMILES, hydrogens last, ±0.1 kcal/mol)

conformer  shape                                                                     ΔE (kcal/mol)
1          C1-C2-C3-C4 179°; C3-C4-C5-C6 -177°; C3-C4-C7-O8 109°; C4-C7-C9-C10 0°    0.00
2          C1-C2-C3-C4 -179°; C3-C4-C5-C6 35°; C3-C4-C7-O8 126°; C4-C7-C9-C10 172°   1.77
3          C1-C2-C3-C4 -180°; C3-C4-C5-C6 -32°; C3-C4-C7-O8 -40°; C4-C7-C9-C10 -11°  2.15
4          C1-C2-C3-C4 177°; C3-C4-C5-C6 -33°; C3-C4-C7-O8 52°; C4-C7-C9-C10 -174°   2.16
5          C1-C2-C3-C4 35°; C3-C4-C5-C6 177°; C3-C4-C7-O8 -108°; C4-C7-C9-C10 4°     2.78